Vibrations, calculated (gas phase, harmonic):

**CSCC(O)(O)C1CC1, C6H12O2S**

Vibrational wavenumbers, cm⁻¹: 61, 73, 115, 155, 182, 221, 256, 278, 338, 358, 390, 464, 513, 565, 612, 717, 773, 778, 810, 841, 861, 913, 958, 983, 992, 1027, 1055, 1058, 1089, 1100, 1143, 1203, 1209, 1228, 1259, 1279, 1344, 1359, 1376, 1443, 1464, 1471, 1477, 1497, 1518, 3054, 3066, 3129, 3142, 3152, 3155, 3174, 3175, 3242, 3254, 3702, 3811
Zero-point energy: 111.3 kcal/mol
Entropy at 298.15 K (vibrations below 60 cm^-1 counted as 60): 420.0 J/(mol K)
Rotational constants (GHz): 3.134, 0.789, 0.736

**CSCC(O)(O)NC(C)=O, C5H11NO3S**

Vibrational wavenumbers, cm⁻¹: 40, 45, 77, 112, 120, 147, 179, 233, 248, 342, 367, 373, 447, 502, 522, 549, 569, 628, 661, 672, 725, 805, 856, 878, 975, 986, 999, 1028, 1064, 1076, 1103, 1147, 1257, 1274, 1290, 1313, 1363, 1406, 1450, 1460, 1471, 1482, 1494, 1505, 1575, 1706, 3056, 3061, 3082, 3144, 3144, 3146, 3157, 3172, 3580, 3710, 3764
Zero-point energy: 106.6 kcal/mol
Entropy at 298.15 K (vibrations below 60 cm^-1 counted as 60): 454.8 J/(mol K)
Rotational constants (GHz): 1.809, 0.729, 0.636

**CSCC(O)(O)SC, C4H10O2S2**

Vibrational wavenumbers, cm⁻¹: 58, 77, 108, 141, 172, 201, 209, 252, 304, 347, 379, 427, 453, 502, 580, 709, 738, 760, 777, 862, 933, 982, 984, 987, 1004, 1094, 1120, 1256, 1275, 1335, 1358, 1361, 1414, 1447, 1472, 1474, 1491, 1496, 3054, 3056, 3079, 3140, 3142, 3144, 3167, 3174, 3654, 3798
Zero-point energy: 90.0 kcal/mol
Entropy at 298.15 K (vibrations below 60 cm^-1 counted as 60): 426.3 J/(mol K)
Rotational constants (GHz): 2.825, 0.828, 0.756